**Tautomers, calculated (isolated molecules, 298.15 K, ±1.5 kJ/mol)**

tautomer A: tautomer B; ΔH (A to B) (kJ/mol); ΔG (A to B) (kJ/mol); B at equilibrium (%)
- COCC=C(O)CO: COCCC(=O)CO; -45; -47; >99
- COCCC(O)=CO: COCCC(=O)CO; -30; -33; >99
- COCCC(O)C=O: COCCC(=O)CO; -11; -13; >99